# Binding of pairs of molecules, calculated (isolated molecules, best geometry found, against the relaxed molecules far apart, machine-learned potential, ±0.4 kJ/mol)

{"pair": "CCCC#CF with trimethylamine, CN(C)C", "energy_gained_on_contact_kj_per_mol": 14.1, "closest_contact": "H···N 2.56 Å"}
{"pair": "C=C(C)CCCl with hydrogen sulfide, S", "energy_gained_on_contact_kj_per_mol": 14.2, "closest_contact": "Cl···H 2.71 Å"}
{"pair": "C1CNC1 with chloromethane, CCl", "energy_gained_on_contact_kj_per_mol": 17.0, "closest_contact": "N···H 2.38 Å"}
{"pair": "CBCC with benzene, c1ccccc1", "energy_gained_on_contact_kj_per_mol": 18.1, "closest_contact": "H···C 2.81 Å"}
{"pair": "O/C=C/B(O)O with methanethiol, CS", "energy_gained_on_contact_kj_per_mol": 20.0, "closest_contact": "H···S 2.32 Å"}
{"pair": "hydrogen cyanide, C#N with hydrogen peroxide, OO", "energy_gained_on_contact_kj_per_mol": 20.9, "closest_contact": "N···H 2.01 Å"}
{"pair": "benzene, c1ccccc1 with N-methylacetamide, CNC(C)=O", "energy_gained_on_contact_kj_per_mol": 21.3, "closest_contact": "C···H 2.62 Å"}
{"pair": "C=C[C@@H]1C[C@@H]1C with chloroform, ClC(Cl)Cl", "energy_gained_on_contact_kj_per_mol": 22.7, "closest_contact": "H···H 2.51 Å"}

18
C=C(C)CCCl and S, energy gained on contact 14.2 kJ/mol
C 1.62 -0.06 0.88
C 0.31 0.20 0.83
C -0.72 -0.83 1.16
C -0.19 1.56 0.44
C -1.17 1.55 -0.73
Cl -0.41 0.91 -2.22
H 1.99 -1.03 1.18
H 2.35 0.69 0.61
H -1.42 -0.46 1.91
H -1.30 -1.11 0.28
H -0.25 -1.74 1.54
H 0.64 2.22 0.20
H -0.73 2.00 1.28
H -1.51 2.56 -0.96
H -2.03 0.92 -0.53
S 1.29 -2.69 -1.51
H 0.76 -1.49 -1.73
H 0.77 -3.21 -2.63

16
C1CNC1 and CCl, energy gained on contact 17.0 kJ/mol
C 0.99 0.34 -1.19
C 1.07 -0.94 -0.34
N 0.87 -0.11 0.87
C 1.31 1.09 0.11
H 1.69 0.44 -2.01
H -0.02 0.52 -1.53
H 2.06 -1.40 -0.38
H 0.31 -1.71 -0.49
H 1.45 -0.35 1.66
H 0.75 2.00 0.33
H 2.38 1.29 0.21
C -2.56 -0.18 0.70
Cl -2.70 -0.80 -0.97
H -3.04 0.79 0.73
H -3.07 -0.87 1.35
H -1.51 -0.11 0.95